Bonds broken and formed (computed, gas phase, 298.15 K, bond dissociation enthalpies in kJ/mol, from a machine-learned potential, ±2 kJ/mol)

CC(=O)Oc1ncco1 + F -> CC(=O)F + Oc1ncco1: ΔH -5.5 kJ/mol
  broken: C-O in CC(=O)Oc1ncco1 261.2, F-H in F 570.3
  formed: C-F in CC(=O)F 509.2, O-H in Oc1ncco1 327.8